Calculated heats of reaction (gas phase, 298.15 K, ±1.7 to 4 kJ/mol)

reaction: type; reaction enthalpy (kJ/mol)
- [SiH3]CC1CC1 + hydrogen ([H][H]) = CC(C)C[SiH3]: opening of the three-membered ring with hydrogen; -157
- [SiH3]CC1CC1 + chlorine (ClCl) = [SiH3]CC1CC1Cl + hydrogen chloride (Cl): chlorination of a saturated carbon; -119
- [SiH3]CC1CC1 + hydrogen ([H][H]) = CCCC[SiH3]: opening of the three-membered ring with hydrogen; -151
- [SiH3]CC1CC1 + methane (C) = methylcyclopropane (CC1CC1) + C[SiH3]: exchange of groups with methane; 1
- [SiH3]CC1CC1 + chlorine (ClCl) = [SiH3]CC1(Cl)CC1 + hydrogen chloride (Cl): chlorination of a saturated carbon; -126
- FC(F)(F)c1ccc(-c2cnco2)cc1 + chlorine (ClCl) = FC(F)(F)c1ccc(-c2ocnc2Cl)cc1 + hydrogen chloride (Cl): chlorination of the aromatic ring; -110
- FC(F)(F)c1ccc(-c2cnco2)cc1 + methane (C) = Cc1ccc(-c2cnco2)cc1 + fluoroform (FC(F)F): exchange of groups with methane; 20
- FC(F)(F)c1ccc(-c2cnco2)cc1 + nitric acid (O[N+](=O)[O-]) = O=[N+]([O-])c1cc(C(F)(F)F)ccc1-c1cnco1 + water (O): nitration of the aromatic ring with nitric acid; -93
- FC(F)(F)c1ccc(-c2cnco2)cc1 + chlorine (ClCl) = FC(F)(F)c1ccc(-c2cnc(Cl)o2)cc1 + hydrogen chloride (Cl): chlorination of the aromatic ring; -107
- FC(F)(F)c1ccc(-c2cnco2)cc1 + nitric acid (O[N+](=O)[O-]) = O=[N+]([O-])c1ncoc1-c1ccc(C(F)(F)F)cc1 + water (O): nitration of the aromatic ring with nitric acid; -92
- CP(C)C1NC(=O)C1CC(=O)O = CC1C(=O)NC1P(C)C + carbon dioxide (O=C=O): loss of carbon dioxide; -27
- CP(C)C1NC(=O)C1CC(=O)O + chlorine (ClCl) = CP(CCl)C1NC(=O)C1CC(=O)O + hydrogen chloride (Cl): chlorination of a saturated carbon; -111
- CP(C)C1NC(=O)C1CC(=O)O + methane (C) = CCC1C(=O)NC1P(C)C + formic acid (O=CO): exchange of groups with methane; 40
- CP(C)C1NC(=O)C1CC(=O)O + methylamine (CN) = CNC(=O)CC1C(=O)NC1P(C)C + water (O): condensation of the acid with methylamine; -36
- CP(C)C1NC(=O)C1CC(=O)O + chlorine (ClCl) = CP(C)C1(Cl)NC(=O)C1CC(=O)O + hydrogen chloride (Cl): chlorination of a saturated carbon; -136
- CP(C)C1NC(=O)C1CC(=O)O + methane (C) = acetic acid (CC(=O)O) + CC1C(=O)NC1P(C)C: exchange of groups with methane; 11
- CP(C)C1NC(=O)C1CC(=O)O + methanol (CO) = COC(=O)CC1C(=O)NC1P(C)C + water (O): esterification with methanol; -21